Conformers of CN(C)c1cc(C(=O)O)ccn1, computed (isolated molecules, atoms numbered as in the SMILES, hydrogens last, from a machine-learned potential, ±0.004 eV):

conformer: shape, energy above the lowest (eV)
- 1: C1-N2-C4-C5 14°; C5-C6-C7-O8 -2°; C6-C7-O9-H20 180°, 0.000
- 2: C1-N2-C4-C5 -15°; C5-C6-C7-O8 -179°; C6-C7-O9-H20 180°, 0.009
- 3: C1-N2-C4-C5 12°; C5-C6-C7-O8 18°; C6-C7-O9-H20 5°, 0.228
- 4: C1-N2-C4-C5 -168°; C5-C6-C7-O8 -153°; C6-C7-O9-H20 8°, 0.261
- 5: C1-N2-C4-C5 166°; C5-C6-C7-O8 -154°; C6-C7-O9-H20 8°, 0.261